# Computed enthalpies of isomers (isolated molecules, 298.15 K)

## C13H20N2 (±0.03 eV)

isomer: ΔH relative to the lowest isomer listed (eV)
C#C[C@@H]1[C@H]2CCC[C@@]12NCN1CCCC1: 3.370
C(#C[C@@H]1CCCN1)[C@H]1CC[C@@H]2NC[C@@H]2C1: 3.224
C#C[C@@H]1C[C@H]2CC[C@@H]3NCCC[C@H]3[C@H]2N1: 2.057
C[C@@H](c1cccnn1)C1CCCCCC1: 1.351
CN(c1ccccc1)[C@@H]1CCCNCC1: 1.139
CN(C)[C@H]1CC[C@H](c2ccncc2)CC1: 0.728
CN(C)[C@@H]1CCC[C@H](c2ccccc2)N1: 0.695
c1cnn(C[C@@]23CCCC[C@@H]2CCC3)c1: 0.583
CN(C)[C@@H]1CCc2cccc(N)c2CC1: 0.547
NCN1CCC(Cc2ccccc2)CC1: 0.441
CNc1ccc2c(n1)CCC[C@@H](C)CC2: 0.062
Nc1cccc(NCC2CCCCC2)c1: 0.000

## C9H8O3 (±0.01 eV)

C=C(/C=C\C(=O)O)c1ccco1: 0.228
C=C(/C=C/C(=O)O)c1ccco1: 0.000

## C10H21NSi (±0.01 eV)

CN(C)/C(=C\[Si](C)(C)C)C1CC1: 0.116
CN(C)/C(=C/[Si](C)(C)C)C1CC1: 0.000

## C7H7FO2 (±0.02 eV)

C#C/C=C/C(=O)OCCF: 1.319
O[C@@H](/C=C/F)c1ccco1: 0.732
O[C@@H](F)/C=C/c1ccco1: 0.138
O=C(O)/C=C/C=C/C=C\F: 0.000

## C11H13N (±0.02 eV)

CC#Cc1ccc(C2CCC2)[nH]1: 0.639
N#C/C=C/C=C/C=C/C1CCC1: 0.589
C#CCNCCc1ccccc1: 0.347
C#Cc1ccncc1C(C)(C)C: 0.000

## C5H6F4O2S (±0.02 eV)

C[C@@]1(F)CO[C@@H](OC(F)(F)F)S1: 0.007
O=C(COC(F)(F)F)SCCF: 0.000

## C18H32N2O (±0.04 eV)

C1C[C@@H]2CCC[C@@H](NC[C@@H]3CCO[C@H]4CCCN[C@H]34)[C@@H]2C1: 0.537
CN(C)[C@@H]1CC[C@@H]2C[C@@H]3CN(C=O)CC[C@H]3CCC[C@@H]2C1: 0.435
O=C(C[C@@H]1CC[C@@H]2CCCN[C@H]2CC1)N1CCCCCC1: 0.000

## C6H12OS (±0.008 eV)

O[C@@H]1CCC[C@@H](S)C1: 0.002
O[C@@H]1CCC[C@H](S)C1: 0.000